**Reaction thermochemistry (computed, isolated molecules, 298.15 K, ±0.7 kcal/mol)**

| reaction | type | ΔH (kcal/mol) |
| --- | --- | --- |
| C1=C(Cc2ccccc2)CC1c1ccncc1 + hydrogen bromide, Br → BrC1(Cc2ccccc2)CC(c2ccncc2)C1 | addition of hydrogen bromide to the C=C bond | -21.6 |
| C1=C(c2ccco2)CC1 + hydrogen bromide, Br → BrC1CCC1c1ccco1 | addition of hydrogen bromide to the C=C bond | -18.3 |
| C1=C(c2cccs2)CC1 + hydrogen chloride, Cl → ClC1(c2cccs2)CCC1 | addition of hydrogen chloride to the C=C bond | -14.1 |
| C1=C(c2cccs2)CC1C1CCC1 + hydrogen, [H][H] → CCCCC1C=C(c2cccs2)C1 | opening of the four-membered ring with hydrogen | -33.9 |
| C1=C(c2cccs2)CC1C1CO1 + water, O → OC1C(c2cccs2)CC1C1CO1 | addition of water to the C=C bond | -11.1 |
| C1=C(c2ccncc2)CC1 + hydrogen, [H][H] → (4-pyridyl)cyclobutane, c1cc(C2CCC2)ccn1 | hydrogenation of the C=C bond | -27.7 |